Heats of reaction, computed (isolated molecules, 298.15 K, from a machine-learned potential, ±3 kJ/mol):

reaction: type | heat of reaction (kJ/mol)
- Cc1nccc(C2CC2)n1 + ClCl ⇌ Cc1ncc(Cl)c(C2CC2)n1 + Cl: chlorination of the aromatic ring | -115.7
- Cc1nccc(C2CC2)n1 + [H][H] ⇌ Cc1nccc(C(C)C)n1: opening of the three-membered ring with hydrogen | -147.2
- Cc1nccc(N(C)C)n1 + O[N+](=O)[O-] ⇌ Cc1nc(N(C)C)cc([N+](=O)[O-])n1 + O: nitration of the aromatic ring with nitric acid | -122.1
- Cc1nccc(N(C)C)n1 + O[N+](=O)[O-] ⇌ Cc1ncc([N+](=O)[O-])c(N(C)C)n1 + O: nitration of the aromatic ring with nitric acid | -100.5
- Cc1nccc(O)n1 + ClCl ⇌ Cc1ncc(Cl)c(O)n1 + Cl: chlorination of the aromatic ring | -108.2
- Cc1nccc(O)n1 + ClCl ⇌ Cc1nc(O)cc(Cl)n1 + Cl: chlorination of the aromatic ring | -128.0
- Clc1ccnc(-c2ccccc2)n1 + O[N+](=O)[O-] ⇌ O=[N+]([O-])c1cnc(-c2ccccc2)nc1Cl + O: nitration of the aromatic ring with nitric acid | -86.1
- Clc1ccnc(-c2ccccc2)n1 + ClCl ⇌ Clc1cc(Cl)nc(-c2ccccc2)n1 + Cl: chlorination of the aromatic ring | -127.0
- Clc1nccc(Cc2ccccc2)n1 + O[N+](=O)[O-] ⇌ O=[N+]([O-])c1cnc(Cl)nc1Cc1ccccc1 + O: nitration of the aromatic ring with nitric acid | -100.4
- FC(F)(F)c1ccnc(-c2ccccc2)n1 + O[N+](=O)[O-] ⇌ O=[N+]([O-])c1cc(C(F)(F)F)nc(-c2ccccc2)n1 + O: nitration of the aromatic ring with nitric acid | -110.6
- FC(F)(F)c1ccnc(-c2ccccc2)n1 + ClCl ⇌ FC(F)(F)c1nc(-c2ccccc2)ncc1Cl + Cl: chlorination of the aromatic ring | -104.0
- FC(F)(F)c1ccnc(C(F)(F)F)n1 + ClCl ⇌ FC(F)(F)c1cc(Cl)nc(C(F)(F)F)n1 + Cl: chlorination of the aromatic ring | -121.8
- FC(F)(F)c1ccnc(C(F)(F)F)n1 + ClCl ⇌ FC(F)(F)c1ncc(Cl)c(C(F)(F)F)n1 + Cl: chlorination of the aromatic ring | -98.5
- FC(F)(F)c1ccnc(Cc2ccccc2)n1 + ClCl ⇌ FC(F)(F)c1ccnc(C(Cl)c2ccccc2)n1 + Cl: chlorination of a saturated carbon | -108.6